Computed positions (bohr) and forces (hartree/bohr, ±0.00018), a distorted molecule. Atoms in the order of the SMILES, hydrogens last

**C=C[C@@H](N/C=C/c1ccc(C#N)cc1)[S@](C)=O**

Energy above the relaxed shape: 0.0510 hartree

atom x y z Fx Fy Fz
C1 -4.393 4.935 1.016 -0.0007 -0.0005 -0.0001
C2 -2.653 3.712 2.363 0.0007 -0.0003 0.0003
C3 -3.017 1.084 3.325 -0.0012 0.0004 -0.0002
N4 -0.723 -0.308 3.715 0.0007 -0.0005 -0.0011
C5 0.571 -1.259 1.654 0.0006 -0.0004 -0.0018
C6 0.207 -0.620 -0.782 -0.0042 0.0024 -0.0055
C7 1.701 -1.586 -2.890 0.0504 -0.0297 0.0699
C8 3.956 -2.948 -2.584 0.0082 -0.0046 0.0159
C9 5.285 -3.841 -4.650 0.0014 -0.0008 -0.0007
C10 4.405 -3.375 -7.096 0.0137 -0.0090 -0.0123
C11 5.793 -4.287 -9.235 0.0021 -0.0013 0.0011
N12 6.916 -5.021 -10.964 0.0001 -0.0001 -0.0010
C13 2.182 -2.003 -7.441 0.0653 -0.0421 -0.0582
C14 1.207 -1.337 -5.301 -0.1920 0.1184 -0.0209
S15 -4.614 1.155 6.438 -0.0001 0.0002 -0.0002
C16 -2.550 3.355 8.001 -0.0001 -0.0006 0.0002
O17 -4.046 -1.349 7.580 0.0002 -0.0001 0.0000
H18 -4.103 6.862 0.415 0.0000 0.0004 -0.0001
H19 -6.146 4.029 0.474 0.0003 0.0002 0.0000
H20 -0.891 4.614 2.884 -0.0001 0.0000 0.0000
H21 -4.370 0.059 2.128 0.0003 0.0002 0.0002
H22 -0.916 -1.550 5.168 0.0001 0.0001 -0.0001
H23 2.022 -2.601 2.177 0.0003 -0.0003 0.0002
H24 -1.287 0.688 -1.271 0.0000 0.0001 -0.0010
H25 4.701 -3.295 -0.716 0.0025 -0.0015 0.0006
H26 7.019 -4.886 -4.386 -0.0003 0.0002 -0.0001
H27 1.504 -1.633 -9.330 -0.0046 0.0031 0.0056
H28 -0.864 -0.066 -5.637 0.0562 -0.0344 0.0094
H29 -0.607 2.719 7.798 0.0000 0.0001 0.0001
H30 -2.820 5.238 7.227 0.0000 0.0003 -0.0001
H31 -3.121 3.311 9.974 0.0001 0.0000 -0.0002